Reaction enthalpies from bond strengths (computed, isolated molecules, 298.15 K, bond dissociation enthalpies in kJ/mol, ±2 kJ/mol):

OCc1nccc(S)n1 + Cl -> OCCl + Sc1ccncn1
Broken: C-C in OCc1nccc(S)n1 420, Cl-H in Cl 431
Formed: C-Cl in OCCl 348, C-H in Sc1ccncn1 456
ΔH = 851 - 804 = 47 kJ/mol